Computed enthalpies of homolysis (isolated molecules, 298.15 K, machine-learned potential, ±0.02 eV)

C=CC(Br)SC#N

bond	radicals formed	enthalpy of homolysis (eV)
C-H	[CH]=CC(Br)SC#N + hydrogen atom, [H]	4.870
C-H	C=[C]C(Br)SC#N + hydrogen atom, [H]	4.737
C-S	C=CC([S])Br + [C]#N	4.333
C-C	vinyl radical, [CH]=C + N#CS[CH]Br	4.226
C-H	C=C[C](Br)SC#N + hydrogen atom, [H]	3.712
C-S	C=C[CH]Br + N#C[S]	2.303
C-Br	C=C[CH]SC#N + bromine atom, [Br]	2.247

FC(F)(F)N1CCNCC1

bond	radicals formed	enthalpy of homolysis (eV)
C-F	fluorine atom, [F] + F[C](F)N1CCNCC1	5.455
C-N	F[C](F)F + C1CNCC[N]1	4.196
N-H	FC(F)(F)N1CC[N]CC1 + hydrogen atom, [H]	4.173
C-H	FC(F)(F)N1[CH]CNCC1 + hydrogen atom, [H]	4.169
C-H	FC(F)(F)N1C[CH]NCC1 + hydrogen atom, [H]	4.045